Bonds broken and formed (computed, gas phase, 298.15 K, bond dissociation enthalpies in kcal/mol, ±0.5 kcal/mol)

CC=COc1ccccc1 + ClCl -> ClCC=COc1ccccc1 + Cl: ΔH -27.5 kcal/mol
  broken: C-H in CC=COc1ccccc1 86.1, Cl-Cl in ClCl 57.8
  formed: C-Cl in ClCC=COc1ccccc1 68.4, H-Cl in Cl 103.0

CC=CS(C)=O + CCl -> C + CS(=O)C=CCCl: ΔH -2.9 kcal/mol
  broken: H-C in CC=CS(C)=O 87.3, C-Cl in CCl 83.6
  formed: H-C in C 104.7, C-Cl in CS(=O)C=CCCl 69.1